Calculated positions (Å), relaxed molecules. Atoms in no particular order

22
C7H13NO
C 2.01 0.36 -1.13
H -2.11 0.54 -1.21
H -0.66 1.67 0.37
C 2.70 -0.19 0.11
C -0.39 -0.26 -0.25
H -1.91 -1.18 -1.41
H 2.52 1.28 -1.42
C -2.47 -0.66 1.74
H -3.22 -0.85 2.49
H 2.20 -1.11 0.45
H 0.02 -1.15 0.21
O 2.77 0.75 1.15
H 0.09 1.22 -1.76
C -1.82 -0.37 -0.68
H 3.73 -0.46 -0.14
N 0.07 0.98 0.41
C -2.79 -0.62 0.44
H -3.82 -0.78 0.15
H 1.86 1.02 1.31
H 2.13 -0.35 -1.96
H -1.45 -0.49 2.08
C 0.54 0.65 -0.96

SMILES: C=CC[C@@H]1N[C@H]1CCO


23
C9H13F
H 1.30 0.48 -0.52
C -0.76 -0.04 -0.83
C -1.97 -0.89 -0.36
C 2.58 1.49 1.63
H -0.13 -1.68 -2.11
H -0.59 -0.26 -3.07
H -0.45 -0.06 1.91
F 0.93 -1.36 0.16
C 0.29 0.54 1.38
C 3.37 2.24 1.13
H -2.75 -0.40 0.21
H -2.95 -0.50 -2.28
C -2.25 -1.21 -1.85
C -0.79 -0.81 -2.16
H -1.63 -1.77 0.17
H 4.08 2.90 0.70
H -0.11 1.55 1.28
H -1.07 1.00 -0.98
C 0.49 -0.04 0.00
H 2.01 -0.43 2.26
H 1.36 0.89 3.22
H -2.56 -2.22 -2.10
C 1.59 0.58 2.20

SMILES: C#CCC[C@@H](F)C1CCC1